Computed deprotonation enthalpies of NC(Br)C(=O)OCC=O (gas phase, 298.15 K, machine-learned potential, ±0.5 kcal/mol)

ion formed: atom; deprotonation enthalpy (kcal/mol)
- NC(Br)C(=O)O[CH-]C=O: C; 350.4
- N[C-](Br)C(=O)OCC=O: C; 358.4